## Reaction energies, computed (isolated molecules, 298.15 K, ±2 to 4 kJ/mol)

reaction: type | heat of reaction (kJ/mol)
- FC(F)(F)c1nc(Br)c(Cl)o1 + hydrogen chloride (Cl) → FC(F)(F)c1nc(Br)co1 + chlorine (ClCl): reverse of the chlorination of the aromatic ring | 101.6
- O=[N+]([O-])c1oc(C(F)(F)F)nc1Br + water (O) → FC(F)(F)c1nc(Br)co1 + nitric acid (O[N+](=O)[O-]): reverse of the nitration of the aromatic ring with nitric acid | 74.0
- FC(F)(F)c1nc(Cl)co1 + hydrogen bromide (Br) → FC(F)(F)c1nc(Br)co1 + hydrogen chloride (Cl): reverse of the exchange of bromine for chlorine | -3.9
- Cc1nc(Br)co1 + fluoroform (FC(F)F) → FC(F)(F)c1nc(Br)co1 + methane (C): reverse of the exchange of groups with methane | 24.7
- CC(C)=C=O + ethanol (CCO) → CC(=C=O)CCO + methane (C): reverse of the exchange of groups with methane | -15.1
- O=C=C(CCl)CCO + hydrogen chloride (Cl) → CC(=C=O)CCO + chlorine (ClCl): reverse of the chlorination of a saturated carbon | 117.5
- CC(=C=O)CC(O)Cl + hydrogen chloride (Cl) → CC(=C=O)CCO + chlorine (ClCl): reverse of the chlorination of a saturated carbon | 139.8
- CC(=C=O)CC=O + hydrogen ([H][H]) → CC(=C=O)CCO: reverse of the loss of hydrogen from the alcohol | -76.9
- CC=C=O + 1-propanol (CCCO) → CC(=C=O)CCO + methane (C): reverse of the exchange of groups with methane | -18.3
- C=CC(C)=C=O + water (O) → CC(=C=O)CCO: reverse of the loss of water | -20.1
- CC(C)(Cl)c1cccc2ccc([N+](=O)[O-])cc12 + hydrogen chloride (Cl) → CC(C)c1cccc2ccc([N+](=O)[O-])cc12 + chlorine (ClCl): reverse of the chlorination of a saturated carbon | 117.5
- CC(C)c1cccc2c([N+](=O)[O-])cc([N+](=O)[O-])cc12 + water (O) → CC(C)c1cccc2ccc([N+](=O)[O-])cc12 + nitric acid (O[N+](=O)[O-]): reverse of the nitration of the aromatic ring with nitric acid | 101.0
- CC(C)c1ccc([N+](=O)[O-])c2ccc([N+](=O)[O-])cc12 + water (O) → CC(C)c1cccc2ccc([N+](=O)[O-])cc12 + nitric acid (O[N+](=O)[O-]): reverse of the nitration of the aromatic ring with nitric acid | 107.0
- CC(C)c1c(Cl)ccc2ccc([N+](=O)[O-])cc12 + hydrogen chloride (Cl) → CC(C)c1cccc2ccc([N+](=O)[O-])cc12 + chlorine (ClCl): reverse of the chlorination of the aromatic ring | 108.2
- ethane (CC) + CCc1cccc2ccc([N+](=O)[O-])cc12 → CC(C)c1cccc2ccc([N+](=O)[O-])cc12 + methane (C): reverse of the exchange of groups with methane | -12.8
- CC(C)c1cccc2ccc(N)cc12 + 2 water (O) → CC(C)c1cccc2ccc([N+](=O)[O-])cc12 + 3 hydrogen ([H][H]): reverse of the reduction of the nitro group with hydrogen | 454.7
- CC(C)c1cc(Cl)cc2ccc([N+](=O)[O-])cc12 + hydrogen chloride (Cl) → CC(C)c1cccc2ccc([N+](=O)[O-])cc12 + chlorine (ClCl): reverse of the chlorination of the aromatic ring | 123.0
- CC(CCl)c1cccc2ccc([N+](=O)[O-])cc12 + hydrogen chloride (Cl) → CC(C)c1cccc2ccc([N+](=O)[O-])cc12 + chlorine (ClCl): reverse of the chlorination of a saturated carbon | 118.0
- O=C1CC(Cl)C(=O)O1 + hydrogen chloride (Cl) → O=C1CCC(=O)O1 + chlorine (ClCl): reverse of the chlorination of a saturated carbon | 97.2
- C=Cc1c[nH]c2cc(C(C)O)ccc12 → C=Cc1ccc2c(C=C)c[nH]c2c1 + water (O): reverse of the addition of water to the C=C bond | 40.3
- C=Cc1ccc2c(CCCl)c[nH]c2c1 → C=Cc1ccc2c(C=C)c[nH]c2c1 + hydrogen chloride (Cl): reverse of the addition of hydrogen chloride to the C=C bond | 53.9
- C=Cc1c[nH]c2cc(C3CC=CCC3)ccc12 → C=Cc1ccc2c(C=C)c[nH]c2c1 + 1,3-butadiene (C=CC=C): reverse of the Diels-Alder reaction with 1,3-butadiene | 155.4
- C=Cc1ccc2c(C=C)c([N+](=O)[O-])[nH]c2c1 + water (O) → C=Cc1ccc2c(C=C)c[nH]c2c1 + nitric acid (O[N+](=O)[O-]): reverse of the nitration of the aromatic ring with nitric acid | 123.5
- C=Cc1ccc2c(C3CC=CCC3)c[nH]c2c1 → C=Cc1ccc2c(C=C)c[nH]c2c1 + 1,3-butadiene (C=CC=C): reverse of the Diels-Alder reaction with 1,3-butadiene | 155.0
- C=Cc1c[nH]c2cc(CCBr)ccc12 → C=Cc1ccc2c(C=C)c[nH]c2c1 + hydrogen bromide (Br): reverse of the addition of hydrogen bromide to the C=C bond | 62.8
- C=Cc1c[nH]c2cc(CC)ccc12 → C=Cc1ccc2c(C=C)c[nH]c2c1 + hydrogen ([H][H]): reverse of the hydrogenation of the C=C bond | 116.1
- C=Cc1ccc2c(C(C)Br)c[nH]c2c1 → C=Cc1ccc2c(C=C)c[nH]c2c1 + hydrogen bromide (Br): reverse of the addition of hydrogen bromide to the C=C bond | 69.8
- CC(=O)NC1(C)Cc2c(ccc([N+](=O)[O-])c2C(N)=O)S1 + water (O) → CC(=O)NC1(C)Cc2c(cccc2C(N)=O)S1 + nitric acid (O[N+](=O)[O-]): reverse of the nitration of the aromatic ring with nitric acid | 107.6
- CC(=O)NC1(C)Cc2c(cc(Cl)cc2C(N)=O)S1 + hydrogen chloride (Cl) → CC(=O)NC1(C)Cc2c(cccc2C(N)=O)S1 + chlorine (ClCl): reverse of the chlorination of the aromatic ring | 116.3
- CC(=O)NC1(C)Cc2c(ccc(Cl)c2C(N)=O)S1 + hydrogen chloride (Cl) → CC(=O)NC1(C)Cc2c(cccc2C(N)=O)S1 + chlorine (ClCl): reverse of the chlorination of the aromatic ring | 109.0
- CC(=O)NC1(C)Cc2c(cc([N+](=O)[O-])cc2C(N)=O)S1 + water (O) → CC(=O)NC1(C)Cc2c(cccc2C(N)=O)S1 + nitric acid (O[N+](=O)[O-]): reverse of the nitration of the aromatic ring with nitric acid | 121.7
- CC(=O)NC1(CCl)Cc2c(cccc2C(N)=O)S1 + hydrogen chloride (Cl) → CC(=O)NC1(C)Cc2c(cccc2C(N)=O)S1 + chlorine (ClCl): reverse of the chlorination of a saturated carbon | 113.8
- ethane (CC) + CC1(NC=O)Cc2c(cccc2C(N)=O)S1 → CC(=O)NC1(C)Cc2c(cccc2C(N)=O)S1 + methane (C): reverse of the exchange of groups with methane | -38.2
- acetic acid (CC(=O)O) + CC1(N)Cc2c(cccc2C(N)=O)S1 → CC(=O)NC1(C)Cc2c(cccc2C(N)=O)S1 + water (O): reverse of the hydrolysis of the C(=O)-N bond | -10.1
- CC(=O)NC1(C)Cc2c(C(N)=O)cccc2S1=O + water (O) → CC(=O)NC1(C)Cc2c(cccc2C(N)=O)S1 + hydrogen peroxide (OO): reverse of the oxidation of the sulfur atom with hydrogen peroxide | 202.6